Computed isomers (gas phase, 298.15 K, machine-learned potential, ±0.2 kcal/mol)

C4H6N2O4

{"isomer": "O=C(CCO)/N=C\\[N+](=O)[O-]", "relative_enthalpy_kcal_per_mol": 0.0}
{"isomer": "O=C(CCO)/N=C/[N+](=O)[O-]", "relative_enthalpy_kcal_per_mol": 1.9}

C6H9F2NO2S

{"isomer": "O=[N+]([O-])[C@H]1CCS[C@@H](C(F)F)C1", "relative_enthalpy_kcal_per_mol": 1.1}
{"isomer": "O=[N+]([O-])[C@H]1CCS[C@H](C(F)F)C1", "relative_enthalpy_kcal_per_mol": 0.0}

C5H8FNO4S

{"isomer": "CS(=O)(=O)/C=N/OC(=O)CCF", "relative_enthalpy_kcal_per_mol": 0.0}
{"isomer": "CS(=O)(=O)/C=N\\OC(=O)CCF", "relative_enthalpy_kcal_per_mol": 1.9}

C13H14O2

{"isomer": "C=C(C)c1cccc(/C=C\\C(=O)OC)c1", "relative_enthalpy_kcal_per_mol": 4.7}
{"isomer": "C=C(C)c1cccc(/C=C/C(=O)OC)c1", "relative_enthalpy_kcal_per_mol": 0.0}